Electron affinities of radicals (computed, gas phase, 298.15 K, ±2 kJ/mol)

| radical | anion | electron affinity (kJ/mol) |
| --- | --- | --- |
| COCC([O])C(O)C(F)(F)F | COCC([O-])C(O)C(F)(F)F | 308.4 |
| COCC(O)C([O])C(F)(F)F | COCC(O)C([O-])C(F)(F)F | 315.7 |
| [CH2]C(=O)Oc1cc2cccc(C(F)(F)F)c2[nH]1 | [CH2-]C(=O)Oc1cc2cccc(C(F)(F)F)c2[nH]1 | 269.5 |
| CC(=O)OC1=Cc2cccc(C(F)(F)F)c2[N]1 | CC(=O)Oc1cc2cccc(C(F)(F)F)c2[n-]1 | 309.8 |
| [CH2]C(=O)CCCC[N+](=O)[O-] | [CH2-]C(=O)CCCC[N+](=O)[O-] | 222.2 |
| CC(=O)[CH]CCC[N+](=O)[O-] | CC(=O)[CH-]CCC[N+](=O)[O-] | 205.9 |
| [C]#Cc1ccc(CC)cn1 | [C-]#Cc1ccc(CC)cn1 | 316.6 |
| COc1cccc(C(=O)[CH]S)c1 | COc1cccc(C(=O)[CH-]S)c1 | 197.2 |
| COc1cccc(C(=O)C[S])c1 | COc1cccc(C(=O)C[S-])c1 | 256.0 |
| [CH2]S(=O)CC(=O)N=CC#N | [CH2-]S(=O)CC(=O)N=CC#N | 251.2 |
| CS(=O)[CH]C(=O)N=CC#N | CS(=O)[CH-]C(=O)N=CC#N | 334.6 |
| C=CC=CC=CC([O])=O | C=CC=CC=CC(=O)[O-] | 341.2 |